Enthalpies of isomers (computed, gas phase, 298.15 K):

C3H5NOS (±0.007 eV)

isomer	enthalpy above the lowest of these (eV)
NC(=O)/C=C\S	0.000
NC(=O)/C=C/S	0.097

C10H17NOS2 (±0.01 eV)

isomer	enthalpy above the lowest of these (eV)
C1C[C@H]2[C@@H]3SCSC[C@H]3C[C@H]2NCO1	0.000
C1C[C@H]2[C@H]3SCSC[C@@H]3C[C@H]2NCO1	0.166
C1C[C@H]2[C@H]3SCSC[C@@H]3C[C@@H]2NCO1	0.178
C1C[C@H]2[C@H]3SCSC[C@H]3C[C@@H]2NCO1	0.244

C7H10O2Si (±0.02 eV)

isomer	enthalpy above the lowest of these (eV)
O/C(=C\[SiH3])Cc1ccco1	0.000
CC#C/C(O)=C/C(=O)C[SiH3]	0.574
CC#CCC(=O)/C=C(\O)[SiH3]	0.889